**Enthalpies of isomers (computed, isolated molecules, 298.15 K)**

C8H18N2 (±0.8 kJ/mol):

isomer: enthalpy above the lowest of these (kJ/mol)
CN(C)C/C=C/CN(C)C: 0
CN(C)C/C=C\CN(C)C: 6

C10H14O3 (±1 kJ/mol):

C=CO[C@@H](/C=C\OC(C)=O)C1CC1: 0
C=CO[C@@H](/C=C/OC(C)=O)C1CC1: 6

C5H12N2O2 (±1.7 kJ/mol):

CC(=O)CCC(N)(N)O: 0
CNC(=O)[C@@H](N)CCO: 13
NCCOC(=O)CCN: 34
CC(=O)OCNCCN: 35
CN(C)CNCC(=O)O: 59
C[C@@H](CN)CC[N+](=O)[O-]: 290